## Electron affinities of radicals (computed, gas phase, 298.15 K, ±0.4 kcal/mol)

| radical | anion | electron affinity (kcal/mol) |
| --- | --- | --- |
| CC[N]CC(C)=O | CC[N-]CC(C)=O | 28.4 |
| CCN[CH]C(C)=O | CCN[CH-]C(C)=O | 25.2 |
| [CH2]C(=O)CNCC | [CH2-]C(=O)CNCC | 47.0 |
| CC[N]CC(F)(F)F | CC[N-]CC(F)(F)F | 31.0 |
| CC[N]CC1CC1 | CC[N-]CC1CC1 | 18.5 |
| CC[N]CCO | CC[N-]CCO | 28.3 |
| CCNCC[O] | CCNCC[O-] | 47.0 |
| CC[N]CCc1ccccc1 | CC[N-]CCc1ccccc1 | 23.7 |